Bonds broken and formed, computed (isolated molecules, 298.15 K, bond dissociation enthalpies in kcal/mol, machine-learned potential, ±0.5 kcal/mol)

O=CCCc1cccc(CO)c1 + ClCl → O=CCCc1cccc(C(O)Cl)c1 + Cl
Broken: C-H in O=CCCc1cccc(CO)c1 83.2, Cl-Cl in ClCl 57.8
Formed: C-Cl in O=CCCc1cccc(C(O)Cl)c1 71.2, H-Cl in Cl 103.0
ΔH = 141.0 - 174.2 = -33.2 kcal/mol

O=CCCc1cccc(F)c1 + F → FF + O=CCCc1ccccc1
Broken: F-C in O=CCCc1cccc(F)c1 126.5, F-H in F 136.3
Formed: F-F in FF 38.3, C-H in O=CCCc1ccccc1 112.6
ΔH = 262.8 - 150.9 = 111.9 kcal/mol

O=CCCc1cccc(O)c1 + C → CCc1cccc(O)c1 + CC=O
Broken: C-C in O=CCCc1cccc(O)c1 71.2, C-H in C 104.7
Formed: C-C in CCc1cccc(O)c1 77.5, C-H in CC=O 95.3
ΔH = 175.9 - 172.8 = 3.1 kcal/mol